Computed enthalpies of isomers (isolated molecules, 298.15 K)

**C19H29N3S (±1.4 kJ/mol)**

isomer	enthalpy above the lowest of these (kJ/mol)
Nc1ccc([C@H](N)[C@H]2CC[C@@H]3NCCC[C@]34SCCC[C@H]24)cc1	0.0
Nc1ccc([C@H](N)[C@H]2CC[C@H]3NCCC[C@@]34SCCC[C@@H]24)cc1	3.8
Nc1ccc([C@H](N)[C@H]2CC[C@H]3NCCC[C@]34SCCC[C@@H]24)cc1	7.2
Nc1ccc([C@H](N)[C@H]2CC[C@@H]3NCCC[C@]34SCCC[C@@H]24)cc1	41.0

**C6H8F2OS (±0.8 kJ/mol)**

isomer	enthalpy above the lowest of these (kJ/mol)
C=C(/C=C/C(F)F)[S@](C)=O	0.0
C=C(/C=C\C(F)F)[S@](C)=O	8.3

**C18H29N3O2 (±1.4 kJ/mol)**

isomer	enthalpy above the lowest of these (kJ/mol)
CO[C@H]1C[C@H](C[C@H]2C[C@H](C(N)=O)C[C@H]2C#N)[C@@H](C)[C@@H]2CCN[C@H]21	0.0
CO[C@H]1C[C@H](C[C@@H]2C[C@H](C(N)=O)C[C@H]2C#N)[C@H](C)[C@@H]2CCN[C@@H]21	3.0
CO[C@H]1C[C@H](C[C@H]2C[C@@H](C(N)=O)C[C@@H]2C#N)[C@@H](C)[C@H]2CCN[C@@H]21	6.7
CO[C@H]1C[C@H](C[C@@H]2C[C@@H](C(N)=O)C[C@H]2C#N)[C@@H](C)[C@H]2CCN[C@H]21	13.1

**C12H19N4O2P (±1.2 kJ/mol)**

isomer	enthalpy above the lowest of these (kJ/mol)
CP(C)[C@H](O)[C@@H](C#N)Cc1cnnc(CCO)c1N	0.0
CP(C)[C@H](O)[C@H](C#N)Cc1cnnc(CCO)c1N	1.6

**C16H20N8 (±1.4 kJ/mol)**

isomer	enthalpy above the lowest of these (kJ/mol)
CN(C)[C@]1(C)CN(/C=N/[C@H]2Cc3nnncc3N2)c2cnccc21	0.0
CN(C)[C@]1(C)CN(/C=N/[C@@H]2Cc3nnncc3N2)c2cnccc21	0.4
CN(C)[C@]1(C)CN(/C=N\[C@@H]2Cc3nnncc3N2)c2cnccc21	28.6
CN(C)[C@]1(C)CN(/C=N\[C@H]2Cc3nnncc3N2)c2cnccc21	32.2

**C13H25FN2O2S (±1.2 kJ/mol)**

isomer	enthalpy above the lowest of these (kJ/mol)
C[C@H]1CCC[C@H]2[C@H](F)C[C@@H](N)C[C@]2(S(N)(=O)=O)CC1	0.0
C[C@H]1CCC[C@H]2[C@@H](F)C[C@H](N)C[C@@]2(S(N)(=O)=O)CC1	1.3
C[C@H]1CCC[C@H]2[C@@H](F)C[C@H](N)C[C@]2(S(N)(=O)=O)CC1	11.7
C[C@H]1CCC[C@H]2[C@H](F)C[C@@H](N)C[C@@]2(S(N)(=O)=O)CC1	13.8

**C4H6N2O5S (±2 kJ/mol)**

isomer	enthalpy above the lowest of these (kJ/mol)
CS(=O)(=O)[C@H]1C(=O)N[C@@H]1[N+](=O)[O-]	0.0
CS(=O)(=O)[C@](O)(C#N)C[N+](=O)[O-]	30.8
C[S@](=O)CC(=O)O/N=C/[N+](=O)[O-]	198.8

**C6H9NO3 (±0.8 kJ/mol)**

isomer	enthalpy above the lowest of these (kJ/mol)
NC[C@H](O)/C=C/C(=O)C=O	0.0
NC[C@H](O)/C=C\C(=O)C=O	3.2